# Computed bonds broken and formed (isolated molecules, 298.15 K, bond dissociation enthalpies in kcal/mol, ±0.5 kcal/mol)

C#CCCCCC(C)C + hydrogen chloride, Cl → C#CCCCCC(C)Cl + methane, C
Broken: C-C in C#CCCCCC(C)C 88.4, Cl-H in hydrogen chloride, Cl 103.0
Formed: C-Cl in C#CCCCCC(C)Cl 86.1, C-H in methane, C 104.7
ΔH = 191.4 - 190.8 = 0.6 kcal/mol